Enthalpies of homolysis, computed (isolated molecules, 298.15 K, ±0.02 eV)

Fc1ccc2c(C3CC3)c[nH]c2c1:

{"bond": "N-H", "radicals_formed": "Fc1ccc2c(c1)[N]C=C2C1CC1 + [H]", "enthalpy_of_homolysis_ev": 3.804}
{"bond": "C-H", "radicals_formed": "Fc1ccc2c([C]3CC3)c[nH]c2c1 + [H]", "enthalpy_of_homolysis_ev": 4.217}
{"bond": "C-H", "radicals_formed": "Fc1ccc2c(C3[CH]C3)c[nH]c2c1 + [H]", "enthalpy_of_homolysis_ev": 4.716}
{"bond": "C-H", "radicals_formed": "Fc1c[c]c2c(C3CC3)c[nH]c2c1 + [H]", "enthalpy_of_homolysis_ev": 4.900}
{"bond": "C-H", "radicals_formed": "Fc1[c]cc2c(C3CC3)c[nH]c2c1 + [H]", "enthalpy_of_homolysis_ev": 5.002}
{"bond": "C-H", "radicals_formed": "Fc1[c]c2[nH]cc(C3CC3)c2cc1 + [H]", "enthalpy_of_homolysis_ev": 5.032}
{"bond": "C-H", "radicals_formed": "Fc1ccc2c(C3CC3)[c][nH]c2c1 + [H]", "enthalpy_of_homolysis_ev": 5.180}
{"bond": "C-C", "radicals_formed": "Fc1ccc2[c]c[nH]c2c1 + [CH]1CC1", "enthalpy_of_homolysis_ev": 5.186}
{"bond": "C-F", "radicals_formed": "[F] + [c]1ccc2c(C3CC3)c[nH]c2c1", "enthalpy_of_homolysis_ev": 5.482}

Fc1ccc2c(S)c[nH]c2c1:

{"bond": "S-H", "radicals_formed": "Fc1ccc2c([S])c[nH]c2c1 + [H]", "enthalpy_of_homolysis_ev": 3.249}
{"bond": "N-H", "radicals_formed": "Fc1ccc2c(c1)[N]C=C2S + [H]", "enthalpy_of_homolysis_ev": 3.753}
{"bond": "C-S", "radicals_formed": "Fc1ccc2[c]c[nH]c2c1 + [SH]", "enthalpy_of_homolysis_ev": 4.140}
{"bond": "C-H", "radicals_formed": "Fc1c[c]c2c(S)c[nH]c2c1 + [H]", "enthalpy_of_homolysis_ev": 4.960}
{"bond": "C-H", "radicals_formed": "Fc1[c]cc2c(S)c[nH]c2c1 + [H]", "enthalpy_of_homolysis_ev": 5.008}
{"bond": "C-H", "radicals_formed": "Fc1[c]c2[nH]cc(S)c2cc1 + [H]", "enthalpy_of_homolysis_ev": 5.042}
{"bond": "C-H", "radicals_formed": "Fc1ccc2c(S)[c][nH]c2c1 + [H]", "enthalpy_of_homolysis_ev": 5.148}
{"bond": "C-F", "radicals_formed": "[F] + Sc1c[nH]c2c[c]ccc12", "enthalpy_of_homolysis_ev": 5.480}